Conformers (calculated, gas phase, atoms numbered as in the SMILES, hydrogens last, ±0.004 eV):

**CCOC(=O)/C=C\c1ccc(C#N)cc1**

conformer	shape	energy above the lowest (eV)
1	C1-C2-O3-C4 179°; C2-O3-C4-O5 0°; O3-C4-C6-C7 -177°; C6-C7-C8-C9 147°	0.000
2	C1-C2-O3-C4 -82°; C2-O3-C4-O5 -1°; O3-C4-C6-C7 -175°; C6-C7-C8-C9 -36°	0.004
3	C1-C2-O3-C4 -83°; C2-O3-C4-O5 -1°; O3-C4-C6-C7 180°; C6-C7-C8-C9 37°	0.006
4	C1-C2-O3-C4 -82°; C2-O3-C4-O5 -1°; O3-C4-C6-C7 -176°; C6-C7-C8-C9 36°	0.006
5	C1-C2-O3-C4 -174°; C2-O3-C4-O5 -5°; O3-C4-C6-C7 -34°; C6-C7-C8-C9 136°	0.021

**CCOC(=O)/C=C/c1ccc(OC)cc1**

conformer	shape	energy above the lowest (eV)
1	C1-C2-O3-C4 -176°; C2-O3-C4-O5 0°; O3-C4-C6-C7 -179°; C6-C7-C8-C9 -174°; C10-C11-O12-C13 1°	0.000
2	C1-C2-O3-C4 81°; C2-O3-C4-O5 1°; O3-C4-C6-C7 178°; C6-C7-C8-C9 -5°; C10-C11-O12-C13 180°	0.002
3	C1-C2-O3-C4 -82°; C2-O3-C4-O5 -1°; O3-C4-C6-C7 180°; C6-C7-C8-C9 -3°; C10-C11-O12-C13 0°	0.012
4	C1-C2-O3-C4 -179°; C2-O3-C4-O5 0°; O3-C4-C6-C7 0°; C6-C7-C8-C9 -1°; C10-C11-O12-C13 -180°	0.027
5	C1-C2-O3-C4 -179°; C2-O3-C4-O5 0°; O3-C4-C6-C7 -1°; C6-C7-C8-C9 178°; C10-C11-O12-C13 -179°	0.034

**CCOC(=O)/C=C/c1ccco1**

conformer	shape	energy above the lowest (eV)
1	C1-C2-O3-C4 180°; C2-O3-C4-O5 0°; O3-C4-C6-C7 180°; C6-C7-C8-C9 180°	0.000
2	C1-C2-O3-C4 83°; C2-O3-C4-O5 1°; O3-C4-C6-C7 -180°; C6-C7-C8-C9 180°	0.004
3	C1-C2-O3-C4 180°; C2-O3-C4-O5 0°; O3-C4-C6-C7 1°; C6-C7-C8-C9 180°	0.032